# Calculated bond lengths and angles (isolated molecules, atoms numbered as in the SMILES, hydrogens last)

## N#Cc1nnncc1C#C[C@@H](O/C=N/O)c1ccccc1

bond     length (Å)
N1#C2    1.156
C2-C3    1.440
C3:N4    1.339
N4:N5    1.316
N5:N6    1.328
N6:C7    1.329
C7:C8    1.394
C8-C9    1.417
C9#C10   1.208
C10-C11  1.467
C11-O12  1.438
O12-C13  1.351
C13=N14  1.267
N14-O15  1.400
C11-C16  1.514
C16:C17  1.394
C17:C18  1.389
C18:C19  1.391
C19:C20  1.390
C20:C21  1.390
C8:C3    1.394
C21:C16  1.391
C7-H22   1.081
C11-H23  1.089
C13-H24  1.082
O15-H25  0.965
C17-H26  1.083
C18-H27  1.081
C19-H28  1.081
C20-H29  1.081
C21-H30  1.080

angle        value (degrees)
N1-C2-C3     178.1
C2-C3-N4     116.1
C2-C3-C8     121.1
N4-C3-C8     122.8
C3-N4-N5     119.7
N4-N5-N6     121.3
N5-N6-C7     120.1
N6-C7-C8     122.7
C7-C8-C9     123.8
C7-C8-C3     113.4
C9-C8-C3     122.8
C8-C9-C10    173.9
C9-C10-C11   177.4
C10-C11-O12  112.4

## N#Cc1nnncc1C#C[C@@H](O/C=N\O)c1ccccc1

bond     length (Å)
N1#C2    1.156
C2-C3    1.439
C3:N4    1.338
N4:N5    1.317
N5:N6    1.328
N6:C7    1.329
C7:C8    1.393
C8-C9    1.417
C9#C10   1.208
C10-C11  1.467
C11-O12  1.441
O12-C13  1.355
C13=N14  1.273
N14-O15  1.399
C11-C16  1.506
C16:C17  1.389
C17:C18  1.392
C18:C19  1.389
C19:C20  1.393
C20:C21  1.387
C8:C3    1.394
C21:C16  1.394
C7-H22   1.081
C11-H23  1.087
C13-H24  1.080
O15-H25  0.964
C17-H26  1.082
C18-H27  1.080
C19-H28  1.081
C20-H29  1.081
C21-H30  1.082

angle        value (degrees)
N1-C2-C3     176.9
C2-C3-N4     116.6
C2-C3-C8     120.6
N4-C3-C8     122.8
C3-N4-N5     119.6
N4-N5-N6     121.3
N5-N6-C7     120.1
N6-C7-C8     122.6
C7-C8-C9     124.0
C7-C8-C3     113.5
C9-C8-C3     122.5
C8-C9-C10    175.1
C9-C10-C11   178.3
C10-C11-O12  110.3

## C[C@@H](c1ccnnn1)[C@@H]1CC[C@@H]2O[C@@](CCO)(OCN)C[C@@H]2N1

bond     length (Å)
C1-C2    1.529
C2-C3    1.502
C3:C4    1.384
C4:C5    1.379
C5:N6    1.336
N6:N7    1.322
N7:N8    1.320
C2-C9    1.533
C9-C10   1.528
C10-C11  1.526
C11-C12  1.513
C12-O13  1.435
O13-C14  1.438
C14-C15  1.537
C15-C16  1.525
C16-O17  1.418
C14-O18  1.408
O18-C19  1.432
C19-N20  1.431
C14-C21  1.543
C21-C22  1.523
C22-N23  1.460
N8:C3    1.342
N23-C9   1.463
C22-C12  1.528
C1-H24   1.090
C1-H25   1.086
C1-H26   1.090
C2-H27   1.096
C4-H28   1.080
C5-H29   1.081
C9-H30   1.095
C10-H31  1.091
C10-H32  1.095
C11-H33  1.093
C11-H34  1.091
C12-H35  1.095
C15-H36  1.091
C15-H37  1.091
C16-H38  1.093
C16-H39  1.089
O17-H40  0.963
C19-H41  1.089
C19-H42  1.086
N20-H43  1.010
N20-H44  1.011
C21-H45  1.087
C21-H46  1.087
C22-H47  1.091
N23-H48  1.017

angle       value (degrees)
C1-C2-C3    109.4
C1-C2-C9    111.6
C3-C2-C9    111.4
C2-C3-C4    123.4
C2-C3-N8    116.2
C4-C3-N8    120.4
C3-C4-C5    115.8
C4-C5-N6    122.3
C5-N6-N7    119.1
N6-N7-N8    121.6
N7-N8-C3    120.7
C2-C9-C10   112.7
C2-C9-N23   108.3
C10-C9-N23  111.4

## C[C@@H](c1ccnnn1)[C@@H]1CC[C@H]2O[C@@](CCO)(OCN)C[C@@H]2N1

bond     length (Å)
C1-C2    1.524
C2-C3    1.507
C3:C4    1.384
C4:C5    1.382
C5:N6    1.334
N6:N7    1.324
N7:N8    1.318
C2-C9    1.541
C9-C10   1.530
C10-C11  1.534
C11-C12  1.505
C12-O13  1.417
O13-C14  1.442
C14-C15  1.522
C15-C16  1.521
C16-O17  1.416
C14-O18  1.402
O18-C19  1.439
C19-N20  1.426
C14-C21  1.558
C21-C22  1.517
C22-N23  1.452
N8:C3    1.344
N23-C9   1.473
C22-C12  1.513
C1-H24   1.090
C1-H25   1.087
C1-H26   1.089
C2-H27   1.092
C4-H28   1.079
C5-H29   1.081
C9-H30   1.100
C10-H31  1.091
C10-H32  1.091
C11-H33  1.090
C11-H34  1.092
C12-H35  1.099
C15-H36  1.092
C15-H37  1.092
C16-H38  1.089
C16-H39  1.094
O17-H40  0.962
C19-H41  1.088
C19-H42  1.086
N20-H43  1.010
N20-H44  1.010
C21-H45  1.088
C21-H46  1.090
C22-H47  1.101
N23-H48  1.014

angle       value (degrees)
C1-C2-C3    112.7
C1-C2-C9    113.7
C3-C2-C9    108.5
C2-C3-C4    124.7
C2-C3-N8    115.0
C4-C3-N8    120.2
C3-C4-C5    115.8
C4-C5-N6    122.5
C5-N6-N7    119.0
N6-N7-N8    121.6
N7-N8-C3    120.9
C2-C9-C10   111.8
C2-C9-N23   110.3
C10-C9-N23  110.3

## C/C(=C\Cl)S(C)(=O)=O

bond    length (Å)
C1-C2   1.492
C2=C3   1.333
C3-Cl4  1.717
C2-S5   1.770
S5-C6   1.767
S5=O7   1.433
S5=O8   1.433
C1-H9   1.086
C1-H10  1.088
C1-H11  1.090
C3-H12  1.079
C6-H13  1.086
C6-H14  1.086
C6-H15  1.088

angle      value (degrees)
C1-C2-C3   127.8
C1-C2-S5   117.0
C3-C2-S5   115.1
C2-C3-Cl4  123.2
C2-S5-C6   103.5
C2-S5-O7   108.9
C2-S5-O8   107.2
C6-S5-O7   107.6
C6-S5-O8   107.8
O7-S5-O8   120.5